**Conformers, calculated (gas phase, atoms numbered as in the SMILES, hydrogens last, ±0.004 eV)**

C=C[C@@H](O)[C@@H](F)c1cc(C[C@H]2CCCC[C@@H]2[Si](C)(C)C)c(O)nn1:

{"conformer": "1", "shape": "C1-C2-C3-O4 0°; C2-C3-O4-H29 -179°; C2-C3-C5-F6 51°; C3-C5-C7-C8 -151°; C8-C9-C10-C11 75°; C10 on C11 equatorial; Si17 on C16 equatorial; hydrogen bond O4-H···N24 1.97 Å", "energy_above_the_lowest_ev": 0.000}
{"conformer": "2", "shape": "C1-C2-C3-O4 127°; C2-C3-O4-H29 -177°; C2-C3-C5-F6 -178°; C3-C5-C7-C8 -78°; C8-C9-C10-C11 95°; C10 on C11 axial; Si17 on C16 axial", "energy_above_the_lowest_ev": 0.075}
{"conformer": "3", "shape": "C1-C2-C3-O4 -141°; C2-C3-O4-H29 -169°; C2-C3-C5-F6 -180°; C3-C5-C7-C8 -65°; C8-C9-C10-C11 -105°; C10 on C11 equatorial; Si17 on C16 equatorial", "energy_above_the_lowest_ev": 0.093}
{"conformer": "4", "shape": "C1-C2-C3-O4 123°; C2-C3-O4-H29 -50°; C2-C3-C5-F6 -52°; C3-C5-C7-C8 -92°; C8-C9-C10-C11 23°; C10 on C11 equatorial; Si17 on C16 equatorial", "energy_above_the_lowest_ev": 0.107}
{"conformer": "5", "shape": "C1-C2-C3-O4 -127°; C2-C3-O4-H29 -171°; C2-C3-C5-F6 61°; C3-C5-C7-C8 -167°; C8-C9-C10-C11 102°; C10 on C11 axial; Si17 on C16 axial; hydrogen bond O4-H···N24 1.97 Å", "energy_above_the_lowest_ev": 0.135}

O=C(C[SiH3])SCC1CCC1:

{"conformer": "1", "shape": "O1-C2-C3-Si4 76°; O1-C2-S5-C6 -4°; C2-S5-C6-C7 -80°; S5-C6-C7-C8 -170°", "energy_above_the_lowest_ev": 0.000}
{"conformer": "2", "shape": "O1-C2-C3-Si4 74°; O1-C2-S5-C6 -1°; C2-S5-C6-C7 81°; S5-C6-C7-C8 171°", "energy_above_the_lowest_ev": 0.008}
{"conformer": "3", "shape": "O1-C2-C3-Si4 72°; O1-C2-S5-C6 -3°; C2-S5-C6-C7 94°; S5-C6-C7-C8 -53°", "energy_above_the_lowest_ev": 0.026}
{"conformer": "4", "shape": "O1-C2-C3-Si4 76°; O1-C2-S5-C6 -4°; C2-S5-C6-C7 -81°; S5-C6-C7-C8 -71°", "energy_above_the_lowest_ev": 0.031}
{"conformer": "5", "shape": "O1-C2-C3-Si4 76°; O1-C2-S5-C6 -2°; C2-S5-C6-C7 177°; S5-C6-C7-C8 173°", "energy_above_the_lowest_ev": 0.050}

COC(=O)[C@@H]1CN(CNC#N)[C@@](C(C)=O)([N+](=O)[O-])C1:

{"conformer": "1", "shape": "C1-O2-C3-O4 -1°; O2-C3-C5-C6 -64°; C6-N7-C8-N9 -95°; N7-C8-N9-C10 163°; N7-C12-C13-C14 -179°", "energy_above_the_lowest_ev": 0.000}
{"conformer": "2", "shape": "C1-O2-C3-O4 1°; O2-C3-C5-C6 79°; C6-N7-C8-N9 -57°; N7-C8-N9-C10 149°; N7-C12-C13-C14 163°; hydrogen bond N9-H···O15 2.11 Å", "energy_above_the_lowest_ev": 0.015}
{"conformer": "3", "shape": "C1-O2-C3-O4 0°; O2-C3-C5-C6 178°; C6-N7-C8-N9 176°; N7-C8-N9-C10 81°; N7-C12-C13-C14 -49°", "energy_above_the_lowest_ev": 0.028}
{"conformer": "4", "shape": "C1-O2-C3-O4 0°; O2-C3-C5-C6 174°; C6-N7-C8-N9 -92°; N7-C8-N9-C10 163°; N7-C12-C13-C14 173°", "energy_above_the_lowest_ev": 0.042}

COC(=O)[C@@H]1CN(CNC#N)[C@](C(C)=O)([N+](=O)[O-])C1:

{"conformer": "1", "shape": "C1-O2-C3-O4 5°; O2-C3-C5-C6 179°; C6-N7-C8-N9 61°; N7-C8-N9-C10 -151°; N7-C12-C13-C14 -163°; hydrogen bond N9-H···O15 2.13 Å", "energy_above_the_lowest_ev": 0.000}
{"conformer": "2", "shape": "C1-O2-C3-O4 5°; O2-C3-C5-C6 -177°; C6-N7-C8-N9 174°; N7-C8-N9-C10 -73°; N7-C12-C13-C14 57°; hydrogen bond N9-H···O18 2.27 Å", "energy_above_the_lowest_ev": 0.045}
{"conformer": "3", "shape": "C1-O2-C3-O4 5°; O2-C3-C5-C6 -179°; C6-N7-C8-N9 64°; N7-C8-N9-C10 50°; N7-C12-C13-C14 45°", "energy_above_the_lowest_ev": 0.057}
{"conformer": "4", "shape": "C1-O2-C3-O4 0°; O2-C3-C5-C6 -62°; C6-N7-C8-N9 81°; N7-C8-N9-C10 52°; N7-C12-C13-C14 84°", "energy_above_the_lowest_ev": 0.058}
{"conformer": "5", "shape": "C1-O2-C3-O4 -1°; O2-C3-C5-C6 -36°; C6-N7-C8-N9 -50°; N7-C8-N9-C10 81°; N7-C12-C13-C14 33°; hydrogen bond N9-H···O17 2.11 Å", "energy_above_the_lowest_ev": 0.099}

O=C(N[C@@H](F)C(F)(F)F)c1ccccc1:

{"conformer": "1", "shape": "O1-C2-N3-C4 7°; C2-N3-C4-F5 103°; N3-C4-C6-F7 -53°; O1-C2-C10-C11 22°", "energy_above_the_lowest_ev": 0.000}
{"conformer": "2", "shape": "O1-C2-N3-C4 7°; C2-N3-C4-F5 99°; N3-C4-C6-F7 -53°; O1-C2-C10-C11 11°", "energy_above_the_lowest_ev": 0.005}
{"conformer": "3", "shape": "O1-C2-N3-C4 164°; C2-N3-C4-F5 108°; N3-C4-C6-F7 67°; O1-C2-C10-C11 137°", "energy_above_the_lowest_ev": 0.132}
{"conformer": "4", "shape": "O1-C2-N3-C4 -146°; C2-N3-C4-F5 87°; N3-C4-C6-F7 -52°; O1-C2-C10-C11 39°", "energy_above_the_lowest_ev": 0.145}

CC(=O)C[C@@H](Cl)CCC(N)=O:

{"conformer": "1", "shape": "C1-C2-C4-C5 163°; C2-C4-C5-Cl6 169°; C4-C5-C7-C8 -63°; C5-C7-C8-C9 79°; C7-C8-C9-N10 -159°", "energy_above_the_lowest_ev": 0.000}
{"conformer": "2", "shape": "C1-C2-C4-C5 168°; C2-C4-C5-Cl6 165°; C4-C5-C7-C8 174°; C5-C7-C8-C9 180°; C7-C8-C9-N10 175°", "energy_above_the_lowest_ev": 0.075}
{"conformer": "3", "shape": "C1-C2-C4-C5 110°; C2-C4-C5-Cl6 -60°; C4-C5-C7-C8 176°; C5-C7-C8-C9 -64°; C7-C8-C9-N10 168°", "energy_above_the_lowest_ev": 0.077}
{"conformer": "4", "shape": "C1-C2-C4-C5 -130°; C2-C4-C5-Cl6 65°; C4-C5-C7-C8 177°; C5-C7-C8-C9 -176°; C7-C8-C9-N10 -176°", "energy_above_the_lowest_ev": 0.087}
{"conformer": "5", "shape": "C1-C2-C4-C5 107°; C2-C4-C5-Cl6 -66°; C4-C5-C7-C8 52°; C5-C7-C8-C9 57°; C7-C8-C9-N10 -164°", "energy_above_the_lowest_ev": 0.093}